## Bond strengths, calculated (gas phase, 298.15 K, ±0.6 kcal/mol)

### CS(=O)c1cccc(CC(N)=O)c1

bond	radicals formed	bond dissociation enthalpy (kcal/mol)
C-S	[CH3] + NC(=O)Cc1cccc([S]=O)c1	51.5
C-S	C[S]=O + NC(=O)Cc1c[c]ccc1	65.7
C-C	[CH2]c1cccc(S(C)=O)c1 + N[C]=O	75.4
C-H	CS(=O)c1cccc([CH]C(N)=O)c1 + [H]	85.5
C-N	CS(=O)c1cccc(C[C]=O)c1 + [NH2]	99.4
C-C	CS(=O)c1c[c]ccc1 + [CH2]C(N)=O	99.9
C-H	[CH2]S(=O)c1cccc(CC(N)=O)c1 + [H]	102.7
N-H	CS(=O)c1cccc(CC([NH])=O)c1 + [H]	112.6
C-H	CS(=O)c1[c]c(CC(N)=O)ccc1 + [H]	112.9
C-H	CS(=O)c1c[c]cc(CC(N)=O)c1 + [H]	113.0
C-H	CS(=O)c1[c]ccc(CC(N)=O)c1 + [H]	113.2
C-H	CS(=O)c1cc[c]c(CC(N)=O)c1 + [H]	113.2

### CS(=O)c1cccc(CC=O)c1

bond	radicals formed	bond dissociation enthalpy (kcal/mol)
C-S	[CH3] + O=CCc1cccc([S]=O)c1	51.4
C-S	C[S]=O + O=CCc1c[c]ccc1	65.9
C-C	[CH2]c1cccc(S(C)=O)c1 + [CH]=O	70.8
C-H	CS(=O)c1cccc([CH]C=O)c1 + [H]	82.5
C-H	CS(=O)c1cccc(C[C]=O)c1 + [H]	89.2
C-C	CS(=O)c1c[c]ccc1 + [CH2]C=O	95.4
C-H	[CH2]S(=O)c1cccc(CC=O)c1 + [H]	102.4
C-H	CS(=O)c1c[c]cc(CC=O)c1 + [H]	112.7
C-H	CS(=O)c1cc[c]c(CC=O)c1 + [H]	113.0
C-H	CS(=O)c1[c]ccc(CC=O)c1 + [H]	113.1
C-H	CS(=O)c1[c]c(CC=O)ccc1 + [H]	113.1

### CSCc1cccc(C(C)=O)c1

bond	radicals formed	bond dissociation enthalpy (kcal/mol)
C-S	C[S] + [CH2]c1cccc(C(C)=O)c1	62.0
C-S	[CH3] + CC(=O)c1cccc(C[S])c1	75.3
C-H	CS[CH]c1cccc(C(C)=O)c1 + [H]	83.9
C-C	CSCc1cccc([C]=O)c1 + [CH3]	85.1
C-H	[CH2]SCc1cccc(C(C)=O)c1 + [H]	94.4
C-C	[CH2]SC + CC(=O)c1c[c]ccc1	96.2
C-H	[CH2]C(=O)c1cccc(CSC)c1 + [H]	96.6
C-C	CSCc1c[c]ccc1 + C[C]=O	98.0
C-H	CSCc1cc[c]c(C(C)=O)c1 + [H]	112.1
C-H	CSCc1[c]c(C(C)=O)ccc1 + [H]	112.2
C-H	CSCc1c[c]cc(C(C)=O)c1 + [H]	112.8
C-H	CSCc1[c]ccc(C(C)=O)c1 + [H]	113.0

### CSCc1cccc(N[N+](=O)[O-])c1

bond	radicals formed	bond dissociation enthalpy (kcal/mol)
N-N	CSCc1cccc([NH])c1 + O=[N+][O-]	34.9
C-S	C[S] + [CH2]c1cccc(N[N+](=O)[O-])c1	62.3
C-S	[CH3] + O=[N+]([O-])Nc1cccc(C[S])c1	75.7
C-H	CS[CH]c1cccc(N[N+](=O)[O-])c1 + [H]	84.1
N-H	CSCc1cccc([N][N+](=O)[O-])c1 + [H]	87.6
C-H	[CH2]SCc1cccc(N[N+](=O)[O-])c1 + [H]	94.6
C-C	[CH2]SC + O=[N+]([O-])Nc1c[c]ccc1	97.0
C-N	CSCc1c[c]ccc1 + [NH][N+](=O)[O-]	103.0
C-H	CSCc1c[c]cc(N[N+](=O)[O-])c1 + [H]	113.2
C-H	CSCc1[c]ccc(N[N+](=O)[O-])c1 + [H]	113.8
C-H	CSCc1cc[c]c(N[N+](=O)[O-])c1 + [H]	113.9
C-H	CSCc1[c]c(N[N+](=O)[O-])ccc1 + [H]	114.2